Conformers, computed (isolated molecules, atoms numbered as in the SMILES, hydrogens last, from a machine-learned potential, ±0.4 kJ/mol)

NC(=O)c1nc(/C(F)=N/O)cnc1Cc1ccc(N)nc1C(F)F

conformer: shape | energy above the lowest (kJ/mol)
1: H25-N1-C2-O3 -174°; N1-C2-C4-N5 -10°; N5-C6-C7-F8 -2°; C7-N9-O10-H27 179°; N12-C13-C14-C15 12° | 0.0
2: H25-N1-C2-O3 -169°; N1-C2-C4-N5 -19°; N5-C6-C7-F8 -5°; C7-N9-O10-H27 179°; N12-C13-C14-C15 123° | 0.7
3: H25-N1-C2-O3 171°; N1-C2-C4-N5 13°; N5-C6-C7-F8 2°; C7-N9-O10-H27 -180°; N12-C13-C14-C15 77° | 1.7
4: H25-N1-C2-O3 2°; N1-C2-C4-N5 0°; N5-C6-C7-F8 1°; C7-N9-O10-H27 180°; N12-C13-C14-C15 -104° | 5.0
5: H25-N1-C2-O3 -6°; N1-C2-C4-N5 -15°; N5-C6-C7-F8 -179°; C7-N9-O10-H27 -180°; N12-C13-C14-C15 111° | 6.6

C=C[C@@H](OC(=O)COC)[C@H]1CO1

1: C1-C2-C3-O4 114°; C2-C3-O4-C5 -88°; C3-O4-C5-O6 -1°; O4-C5-C7-O8 177°; C5-C7-O8-C9 74° | 0.0
2: C1-C2-C3-O4 -6°; C2-C3-O4-C5 -90°; C3-O4-C5-O6 1°; O4-C5-C7-O8 -179°; C5-C7-O8-C9 74° | 0.4
3: C1-C2-C3-O4 -8°; C2-C3-O4-C5 -95°; C3-O4-C5-O6 0°; O4-C5-C7-O8 9°; C5-C7-O8-C9 75° | 1.3
4: C1-C2-C3-O4 2°; C2-C3-O4-C5 -155°; C3-O4-C5-O6 -2°; O4-C5-C7-O8 178°; C5-C7-O8-C9 -73° | 1.7
5: C1-C2-C3-O4 -1°; C2-C3-O4-C5 -155°; C3-O4-C5-O6 -4°; O4-C5-C7-O8 -22°; C5-C7-O8-C9 -72° | 2.9

C[C@@H]1C[C@@H](Cc2ncon2)[C@@H](C(=O)Br)[C@@H](C(=O)O)C1

1: C3-C4-C5-C6 -172°; C4-C5-C6-N7 24°; C4-C11-C12-O13 77°; C11-C15-C16-O17 6°; C15-C16-O18-H32 -180°; C1 on C2 axial; C5 on C4 equatorial; C12 on C11 axial; C16 on C15 equatorial | 0.0
2: C3-C4-C5-C6 -170°; C4-C5-C6-N7 -170°; C4-C11-C12-O13 83°; C11-C15-C16-O17 158°; C15-C16-O18-H32 -179°; C1 on C2 axial; C5 on C4 equatorial; C12 on C11 axial; C16 on C15 equatorial | 0.8
3: C3-C4-C5-C6 -176°; C4-C5-C6-N7 -77°; C4-C11-C12-O13 25°; C11-C15-C16-O17 116°; C15-C16-O18-H32 178°; C1 on C2 axial; C5 on C4 equatorial; C12 on C11 axial; C16 on C15 equatorial | 4.4
4: C3-C4-C5-C6 -71°; C4-C5-C6-N7 164°; C4-C11-C12-O13 82°; C11-C15-C16-O17 162°; C15-C16-O18-H32 -179°; C1 on C2 axial; C5 on C4 equatorial; C12 on C11 axial; C16 on C15 equatorial | 5.2
5: C3-C4-C5-C6 -67°; C4-C5-C6-N7 91°; C4-C11-C12-O13 82°; C11-C15-C16-O17 155°; C15-C16-O18-H32 -179°; C1 on C2 axial; C5 on C4 equatorial; C12 on C11 axial; C16 on C15 equatorial | 6.4

C[C@@H]1C[C@@H](Cc2ncon2)[C@H](C(=O)Br)[C@@H](C(=O)O)C1

1: C3-C4-C5-C6 -60°; C4-C5-C6-N7 -55°; C4-C11-C12-O13 -77°; C11-C15-C16-O17 7°; C15-C16-O18-H32 180°; C1 on C2 axial; C5 on C4 equatorial; C12 on C11 equatorial; C16 on C15 equatorial | 0.0
2: C3-C4-C5-C6 -58°; C4-C5-C6-N7 95°; C4-C11-C12-O13 100°; C11-C15-C16-O17 10°; C15-C16-O18-H32 -180°; C1 on C2 axial; C5 on C4 equatorial; C12 on C11 equatorial; C16 on C15 equatorial | 1.8
3: C3-C4-C5-C6 -58°; C4-C5-C6-N7 99°; C4-C11-C12-O13 -78°; C11-C15-C16-O17 11°; C15-C16-O18-H32 -179°; C1 on C2 axial; C5 on C4 equatorial; C12 on C11 equatorial; C16 on C15 equatorial | 5.0
4: C3-C4-C5-C6 55°; C4-C5-C6-N7 67°; C4-C11-C12-O13 -40°; C11-C15-C16-O17 80°; C15-C16-O18-H32 176°; C1 on C2 axial; C5 on C4 equatorial; C12 on C11 equatorial; C16 on C15 equatorial | 6.7
5: C3-C4-C5-C6 -58°; C4-C5-C6-N7 96°; C4-C11-C12-O13 -78°; C11-C15-C16-O17 -165°; C15-C16-O18-H32 180°; C1 on C2 axial; C5 on C4 equatorial; C12 on C11 equatorial; C16 on C15 equatorial | 10.2